**Vibrations of CS[C@@]1(C)CO[C@@H]2CCN(C)[C@H]3CSCC[C@@]321, C13H23NOS2, calculated (isolated molecules, harmonic)**

Harmonic vibrations (cm^-1): 65, 85, 100, 131, 149, 155, 172, 190, 204, 222, 240, 259, 279, 290, 312, 323, 326, 340, 370, 388, 412, 425, 459, 479, 514, 557, 574, 588, 647, 674, 699, 728, 746, 765, 803, 847, 866, 895, 926, 965, 969, 974, 979, 992, 1004, 1015, 1027, 1045, 1067, 1094, 1115, 1118, 1134, 1145, 1157, 1172, 1176, 1186, 1212, 1225, 1230, 1249, 1259, 1260, 1270, 1275, 1298, 1324, 1343, 1351, 1362, 1368, 1391, 1394, 1401, 1418, 1434, 1459, 1473, 1483, 1484, 1489, 1491, 1496, 1496, 1505, 1509, 1510, 1512, 1518, 1527, 2888, 2929, 2937, 3034, 3039, 3041, 3044, 3051, 3062, 3063, 3067, 3073, 3080, 3081, 3098, 3111, 3113, 3122, 3125, 3128, 3130, 3141, 3151
Zero-point energy: 220.2 kcal/mol
Entropy at 298.15 K (vibrations below 60 cm^-1 counted as 60): 534.6 J/(mol K)
Rotational constants (GHz): 0.459, 0.412, 0.354